Proton affinities, computed (gas phase, 298.15 K, ±0.5 kcal/mol):

OB(O)CC(Cl)c1ccccc1:

ion formed: atom; proton affinity (kcal/mol)
OB([OH2+])CC(Cl)c1ccccc1: O; 189.4

C#Cc1cccc(C(=O)CC)c1:

C#Cc1cccc(C(=[OH+])CC)c1: O; 205.7